Computed geometry of COCNc1cccc(S)c1, C8H11NOS (isolated molecules, Å, at the energy minimum):

Rotational constants (GHz): 1.448, 0.583, 0.441

22
C8H11NOS
C 1.0925 -0.3760 -3.0730
O 1.1871 0.6681 -2.1243
C 1.8475 0.2721 -0.9482
N 1.1548 -0.7517 -0.2188
C 0.1000 -0.4354 0.6319
C -0.2396 -1.3058 1.6729
C -1.2971 -0.9988 2.5139
C -2.0326 0.1686 2.3430
C -1.6976 1.0306 1.3017
S -2.6635 2.4947 1.1161
C -0.6417 0.7327 0.4425
H 2.0876 -0.7382 -3.3505
H 0.5057 -1.2094 -2.6859
H 0.6048 0.0371 -3.9501
H 1.9400 1.1869 -0.3606
H 2.8434 -0.1134 -1.1871
H 1.7184 -1.5267 0.0809
H 0.3311 -2.2133 1.8208
H -1.5495 -1.6741 3.3193
H -2.8555 0.4030 3.0031
H -2.0250 2.9651 0.0406
H -0.4109 1.3841 -0.3881